## Conformers, calculated (gas phase, atoms numbered as in the SMILES, hydrogens last, ±0.004 eV)

### N#C[C@@H](O)CC(=O)CCl

conformer,shape,relative energy (eV)
1,C2-C3-O4-H11 66°; C2-C3-C5-C6 -64°; C3-C5-C6-O7 -19°; C5-C6-C8-Cl9 37°; hydrogen bond O4-H···O7 2.04 Å,0.000
2,C2-C3-O4-H11 -173°; C2-C3-C5-C6 177°; C3-C5-C6-O7 9°; C5-C6-C8-Cl9 68°; hydrogen bond O4-H···O7 2.11 Å,0.044
3,C2-C3-O4-H11 66°; C2-C3-C5-C6 -65°; C3-C5-C6-O7 -19°; C5-C6-C8-Cl9 172°; hydrogen bond O4-H···O7 2.03 Å,0.061
4,C2-C3-O4-H11 -71°; C2-C3-C5-C6 168°; C3-C5-C6-O7 -28°; C5-C6-C8-Cl9 42°,0.069
5,C2-C3-O4-H11 -59°; C2-C3-C5-C6 67°; C3-C5-C6-O7 14°; C5-C6-C8-Cl9 -36°,0.090

### N#C[C@@H](O)CC(=O)C[SiH3]

conformer,shape,relative energy (eV)
1,C2-C3-O4-H11 65°; C2-C3-C5-C6 -68°; C3-C5-C6-O7 -9°; C5-C6-C8-Si9 89°; hydrogen bond O4-H···O7 2.01 Å,0.000
2,C2-C3-O4-H11 -171°; C2-C3-C5-C6 178°; C3-C5-C6-O7 0°; C5-C6-C8-Si9 -91°; hydrogen bond O4-H···O7 2.11 Å,0.003
3,C2-C3-O4-H11 -60°; C2-C3-C5-C6 68°; C3-C5-C6-O7 18°; C5-C6-C8-Si9 90°,0.087
4,C2-C3-O4-H11 -58°; C2-C3-C5-C6 71°; C3-C5-C6-O7 5°; C5-C6-C8-Si9 -89°,0.108

### N#C[C@@H](O)CC(=O)Cc1ccco1

conformer,shape,relative energy (eV)
1,C2-C3-O4-H15 68°; C2-C3-C5-C6 -65°; C3-C5-C6-O7 -19°; C5-C6-C8-C9 38°; C6-C8-C9-C10 -116°; hydrogen bond O4-H···O7 2.01 Å,0.000
2,C2-C3-O4-H15 66°; C2-C3-C5-C6 -65°; C3-C5-C6-O7 -16°; C5-C6-C8-C9 44°; C6-C8-C9-C10 90°; hydrogen bond O4-H···O7 2.02 Å,0.013
3,C2-C3-O4-H15 -171°; C2-C3-C5-C6 179°; C3-C5-C6-O7 -1°; C5-C6-C8-C9 40°; C6-C8-C9-C10 -116°; hydrogen bond O4-H···O7 2.13 Å,0.022
4,C2-C3-O4-H15 -173°; C2-C3-C5-C6 177°; C3-C5-C6-O7 6°; C5-C6-C8-C9 -37°; C6-C8-C9-C10 -93°; hydrogen bond O4-H···O7 2.10 Å,0.033
5,C2-C3-O4-H15 -175°; C2-C3-C5-C6 176°; C3-C5-C6-O7 10°; C5-C6-C8-C9 70°; C6-C8-C9-C10 91°; hydrogen bond O4-H···O7 2.08 Å,0.038

### N#CCC(=O)C[C@@H](O)C#N

conformer,shape,relative energy (eV)
1,C2-C3-C4-O5 150°; C3-C4-C6-C7 -164°; C4-C6-C7-O8 -61°; C6-C7-O8-H16 61°; hydrogen bond O8-H···O5 2.07 Å,0.000
2,C2-C3-C4-O5 150°; C3-C4-C6-C7 -176°; C4-C6-C7-O8 63°; C6-C7-O8-H16 -72°; hydrogen bond O8-H···O5 2.19 Å,0.041
3,C2-C3-C4-O5 -156°; C3-C4-C6-C7 172°; C4-C6-C7-O8 65°; C6-C7-O8-H16 -68°; hydrogen bond O8-H···O5 2.15 Å,0.049
4,C2-C3-C4-O5 14°; C3-C4-C6-C7 -161°; C4-C6-C7-O8 -62°; C6-C7-O8-H16 59°; hydrogen bond O8-H···O5 2.06 Å,0.064
5,C2-C3-C4-O5 5°; C3-C4-C6-C7 -178°; C4-C6-C7-O8 64°; C6-C7-O8-H16 -73°; hydrogen bond O8-H···O5 2.21 Å,0.078